# Bonds broken and formed (computed, gas phase, 298.15 K, bond dissociation enthalpies in kcal/mol, from a machine-learned potential, ±0.5 kcal/mol)

C=CCOC=CF + F -> FC=CF + C=CCO
Broken: C-O in C=CCOC=CF 99.0, F-H in F 136.3
Formed: C-F in FC=CF 122.3, O-H in C=CCO 105.6
ΔH = 235.3 - 227.9 = 7.4 kcal/mol